**Enthalpies of homolysis, calculated (gas phase, 298.15 K, machine-learned potential, ±0.5 kcal/mol)**

OCc1ncccc1F

{"bond": "C-O", "radicals_formed": "[OH] (hydroxyl radical) + [CH2]c1ncccc1F", "enthalpy_of_homolysis_kcal_per_mol": 84.1}
{"bond": "C-C", "radicals_formed": "[CH2]O + Fc1[c]nccc1", "enthalpy_of_homolysis_kcal_per_mol": 98.5}
{"bond": "C-F", "radicals_formed": "OCc1[c]cccn1 + [F] (fluorine atom)", "enthalpy_of_homolysis_kcal_per_mol": 125.4}
{"bond": "O-H", "radicals_formed": "[O]Cc1ncccc1F + [H] (hydrogen atom)", "enthalpy_of_homolysis_kcal_per_mol": 108.8}
{"bond": "C-H", "radicals_formed": "O[CH]c1ncccc1F + [H] (hydrogen atom)", "enthalpy_of_homolysis_kcal_per_mol": 79.6}
{"bond": "C-H", "radicals_formed": "OCc1n[c]ccc1F + [H] (hydrogen atom)", "enthalpy_of_homolysis_kcal_per_mol": 109.6}
{"bond": "C-H", "radicals_formed": "OCc1nc[c]cc1F + [H] (hydrogen atom)", "enthalpy_of_homolysis_kcal_per_mol": 114.0}
{"bond": "C-H", "radicals_formed": "OCc1ncc[c]c1F + [H] (hydrogen atom)", "enthalpy_of_homolysis_kcal_per_mol": 115.0}

C=CC(=C)F

{"bond": "C-C", "radicals_formed": "[CH]=C (vinyl radical) + C=[C]F", "enthalpy_of_homolysis_kcal_per_mol": 118.8}
{"bond": "C-F", "radicals_formed": "C=[C]C=C + [F] (fluorine atom)", "enthalpy_of_homolysis_kcal_per_mol": 116.6}
{"bond": "C-H", "radicals_formed": "[CH]=CC(=C)F + [H] (hydrogen atom)", "enthalpy_of_homolysis_kcal_per_mol": 112.8}
{"bond": "C-H", "radicals_formed": "C=[C]C(=C)F + [H] (hydrogen atom)", "enthalpy_of_homolysis_kcal_per_mol": 106.0}
{"bond": "C-H", "radicals_formed": "[CH]=C(F)C=C + [H] (hydrogen atom)", "enthalpy_of_homolysis_kcal_per_mol": 115.7}

COC(=O)CS(C)=O

{"bond": "C-O", "radicals_formed": "[CH3] (methyl radical) + CS(=O)CC([O])=O", "enthalpy_of_homolysis_kcal_per_mol": 89.6}
{"bond": "C-O", "radicals_formed": "C[O] (methoxy radical) + CS(=O)C[C]=O", "enthalpy_of_homolysis_kcal_per_mol": 100.4}
{"bond": "C-C", "radicals_formed": "CO[C]=O + [CH2]S(C)=O", "enthalpy_of_homolysis_kcal_per_mol": 91.5}
{"bond": "C-S", "radicals_formed": "[CH2]C(=O)OC + C[S]=O", "enthalpy_of_homolysis_kcal_per_mol": 48.3}
{"bond": "C-S", "radicals_formed": "COC(=O)C[S]=O + [CH3] (methyl radical)", "enthalpy_of_homolysis_kcal_per_mol": 55.7}
{"bond": "C-H", "radicals_formed": "[CH2]OC(=O)CS(C)=O + [H] (hydrogen atom)", "enthalpy_of_homolysis_kcal_per_mol": 100.0}
{"bond": "C-H", "radicals_formed": "COC(=O)[CH]S(C)=O + [H] (hydrogen atom)", "enthalpy_of_homolysis_kcal_per_mol": 95.0}
{"bond": "C-H", "radicals_formed": "[CH2]S(=O)CC(=O)OC + [H] (hydrogen atom)", "enthalpy_of_homolysis_kcal_per_mol": 102.2}